Calculated positions (Å), molecules relaxed and distorted. Atoms in the order of the SMILES, hydrogens last

# FC/C=C/C=C\C=C/C1CCC1

Relaxed:
{"atoms": ["F", "C", "C", "C", "C", "C", "C", "C", "C", "C", "C", "C", "H", "H", "H", "H", "H", "H", "H", "H", "H", "H", "H", "H", "H", "H", "H"],
 "positions": [[2.26, -3.311, 4.947], [1.559, -3.625, 3.784], [0.577, -2.555, 3.473], [0.591, -1.863, 2.324], [-0.385, -0.842, 2.003], [-0.435, -0.112, 0.867], [0.489, -0.212, -0.245], [0.423, 0.504, -1.383], [-0.587, 1.524, -1.759], [-1.291, 1.38, -3.135], [-1.229, 2.915, -3.281], [-0.088, 2.912, -2.243], [2.283, -3.741, 2.978], [1.066, -4.581, 3.967], [-0.18, -2.351, 4.222], [1.367, -2.083, 1.599], [-1.142, -0.661, 2.757], [-1.234, 0.612, 0.783], [1.302, -0.92, -0.154], [1.189, 0.325, -2.132], [-1.338, 1.662, -0.982], [-2.262, 0.889, -3.157], [-0.626, 0.891, -3.848], [-1.024, 3.326, -4.266], [-2.125, 3.385, -2.879], [0.885, 2.816, -2.728], [-0.044, 3.715, -1.511]]}

545 meV higher:
{"atoms": ["F", "C", "C", "C", "C", "C", "C", "C", "C", "C", "C", "C", "H", "H", "H", "H", "H", "H", "H", "H", "H", "H", "H", "H", "H", "H", "H"],
 "positions": [[2.249, -3.35, 4.906], [1.595, -3.628, 3.761], [0.588, -2.519, 3.514], [0.598, -1.888, 2.315], [-0.364, -0.85, 2.029], [-0.418, -0.125, 0.873], [0.519, -0.205, -0.249], [0.396, 0.485, -1.398], [-0.575, 1.521, -1.773], [-1.303, 1.341, -3.143], [-1.232, 2.918, -3.293], [-0.126, 2.93, -2.25], [2.32, -3.754, 3.026], [1.09, -4.57, 3.962], [-0.158, -2.346, 4.195], [1.37, -2.088, 1.611], [-1.158, -0.675, 2.785], [-1.231, 0.604, 0.768], [1.283, -0.912, -0.136], [1.184, 0.295, -2.137], [-1.355, 1.675, -1.016], [-2.245, 0.936, -3.123], [-0.644, 0.866, -3.827], [-0.992, 3.326, -4.297], [-2.147, 3.372, -2.906], [0.895, 2.773, -2.71], [-0.069, 3.705, -1.492]]}

# CC#C[C@](O)(C#N)CS

Relaxed:
{"atoms": ["C", "C", "C", "C", "O", "C", "N", "C", "S", "H", "H", "H", "H", "H", "H", "H"],
 "positions": [[1.728, -0.971, -2.684], [1.007, -0.404, -1.551], [0.419, 0.087, -0.621], [-0.312, 0.631, 0.524], [-0.943, 1.824, 0.133], [0.64, 0.893, 1.638], [1.323, 1.077, 2.553], [-1.342, -0.409, 1.012], [-2.41, 0.233, 2.321], [1.921, -0.203, -3.429], [2.681, -1.383, -2.359], [1.149, -1.766, -3.15], [-1.563, 2.047, 0.841], [-1.995, -0.638, 0.174], [-0.838, -1.318, 1.332], [-1.465, 0.299, 3.267]]}

147 meV higher:
{"atoms": ["C", "C", "C", "C", "O", "C", "N", "C", "S", "H", "H", "H", "H", "H", "H", "H"],
 "positions": [[1.744, -0.962, -2.666], [1.001, -0.387, -1.557], [0.409, 0.101, -0.617], [-0.326, 0.634, 0.535], [-0.981, 1.812, 0.161], [0.641, 0.883, 1.648], [1.316, 1.087, 2.558], [-1.344, -0.42, 1.015], [-2.423, 0.21, 2.284], [1.926, -0.178, -3.44], [2.685, -1.368, -2.399], [1.138, -1.759, -3.169], [-1.533, 2.065, 0.863], [-2.015, -0.647, 0.221], [-0.847, -1.304, 1.325], [-1.506, 0.306, 3.265]]}